# Calculated electron affinities of radicals (gas phase, 298.15 K, ±0.5 kcal/mol)

radical,anion,electron affinity (kcal/mol)
[NH]CNC(=O)c1cccc(Cc2ccccc2)c1,[NH-]CNC(=O)c1cccc(Cc2ccccc2)c1,34.8
C#CCS[CH]C(N)=O,C#CCS[CH-]C(N)=O,46.5
[CH2]C(=O)c1nc(Cc2ncno2)nc(C(Cl)C(F)(F)F)c1N(C)C,[CH2-]C(=O)c1nc(Cc2ncno2)nc(C(Cl)C(F)(F)F)c1N(C)C,64.8
CN(C)C([O])C=CC=O,CN(C)C([O-])C=CC=O,66.2
NC[N]C(=O)c1cccc(Cc2ccccc2)c1,NC[N-]C(=O)c1cccc(Cc2ccccc2)c1,71.4
C#CCSCC([NH])=O,C#CCSCC([NH-])=O,73.5
[C]#CCSCC(N)=O,[C-]#CCSCC(N)=O,87.7